## Electron affinities of radicals (computed, gas phase, 298.15 K, ±0.5 kcal/mol)

radical: anion, electron affinity (kcal/mol)
- C=CSC([CH]C(=O)O)C=C: C=CSC(C=C)[CH-]C(=O)O, 51.2
- C=CSC(C=C)CC([O])=O: C=CSC(C=C)CC(=O)[O-], 85.2